## Reaction thermochemistry, calculated (isolated molecules, 298.15 K, ±0.5 kcal/mol)

reaction	type	ΔH (kcal/mol)	ΔG (kcal/mol)
O=[N+]([O-])CCCCS + 3 [H][H] -> NCCCCS + 2 O	reduction of the nitro group with hydrogen	-101.7	-98.5
NC(=O)NC(=O)O + O -> N + O=C(O)NC(=O)O	hydrolysis of the C(=O)-N bond	3.9	4.6
C=CCCOCOC + Cl -> COCOCCC(C)Cl	addition of hydrogen chloride to the C=C bond	-17.2	-5.7